Calculated conformers (isolated molecules, atoms numbered as in the SMILES, hydrogens last, machine-learned potential, ±0.004 eV)

CCOCc1cccc(OCN)c1

conformer	shape	relative energy (eV)
1	C1-C2-O3-C4 -177°; C2-O3-C4-C5 71°; O3-C4-C5-C6 -146°; C8-C9-O10-C11 179°; C9-O10-C11-N12 -179°	0.000
2	C1-C2-O3-C4 -178°; C2-O3-C4-C5 69°; O3-C4-C5-C6 46°; C8-C9-O10-C11 1°; C9-O10-C11-N12 180°	0.014
3	C1-C2-O3-C4 178°; C2-O3-C4-C5 -69°; O3-C4-C5-C6 -45°; C8-C9-O10-C11 179°; C9-O10-C11-N12 -180°	0.023
4	C1-C2-O3-C4 -179°; C2-O3-C4-C5 -176°; O3-C4-C5-C6 -152°; C8-C9-O10-C11 -179°; C9-O10-C11-N12 180°	0.025
5	C1-C2-O3-C4 -180°; C2-O3-C4-C5 179°; O3-C4-C5-C6 -29°; C8-C9-O10-C11 -1°; C9-O10-C11-N12 -179°	0.044

CC(C)CC(C)(C)C(F)(F)F

conformer	shape	relative energy (eV)
1	C1-C2-C4-C5 -95°; C2-C4-C5-C6 55°; C4-C5-C8-F9 178°	0.000
2	C1-C2-C4-C5 -146°; C2-C4-C5-C6 -169°; C4-C5-C8-F9 175°	0.031
3	C1-C2-C4-C5 -166°; C2-C4-C5-C6 26°; C4-C5-C8-F9 -58°	0.085
4	C1-C2-C4-C5 77°; C2-C4-C5-C6 -46°; C4-C5-C8-F9 64°	0.138
5	C1-C2-C4-C5 81°; C2-C4-C5-C6 69°; C4-C5-C8-F9 -49°	0.170

CC(=O)O[C@@H]1CCC=C1C1CC1

conformer	shape	relative energy (eV)
1	C1-C2-O4-C5 -176°; C2-O4-C5-C6 -157°; C8-C9-C10-C11 -24°	0.000
2	C1-C2-O4-C5 -180°; C2-O4-C5-C6 -80°; C8-C9-C10-C11 93°	0.020
3	C1-C2-O4-C5 -180°; C2-O4-C5-C6 -77°; C8-C9-C10-C11 -90°	0.031
4	C1-C2-O4-C5 179°; C2-O4-C5-C6 -152°; C8-C9-C10-C11 88°	0.039
5	C1-C2-O4-C5 180°; C2-O4-C5-C6 -78°; C8-C9-C10-C11 -38°	0.052

COc1c[nH]c2cc(C#N)ccc12

conformer	shape	relative energy (eV)
1	C1-O2-C3-C4 0°	0.000
2	C1-O2-C3-C4 -179°	0.150